Bonds broken and formed, computed (isolated molecules, 298.15 K, bond dissociation enthalpies in kJ/mol, machine-learned potential, ±2 kJ/mol):

C#CC(=O)C[N+](=O)[O-] + hydrogen sulfide, S → mercaptoacetylene, C#CS + O=CC[N+](=O)[O-]
Broken: C-C in C#CC(=O)C[N+](=O)[O-] 479.4, S-H in hydrogen sulfide, S 380.5
Formed: C-S in mercaptoacetylene, C#CS 449.8, C-H in O=CC[N+](=O)[O-] 378.5
ΔH = 859.9 - 828.3 = 31.6 kJ/mol

C#CCC(=O)C(C)=O + bromine, BrBr → CC(=O)C(=O)Br + C#CCBr
Broken: C-C in C#CCC(=O)C(C)=O 296.3, Br-Br in bromine, BrBr 192.5
Formed: C-Br in CC(=O)C(=O)Br 274.1, C-Br in C#CCBr 236.6
ΔH = 488.8 - 510.7 = -21.9 kJ/mol

C#CCC(=O)CC1CC1 + chlorine, ClCl → chloromethylcyclopropane, ClCC1CC1 + C#CCC(=O)Cl
Broken: C-C in C#CCC(=O)CC1CC1 344.0, Cl-Cl in chlorine, ClCl 242.0
Formed: C-Cl in chloromethylcyclopropane, ClCC1CC1 344.1, C-Cl in C#CCC(=O)Cl 350.3
ΔH = 586.0 - 694.4 = -108.4 kJ/mol

C#CCCC(=O)C(C)C + chloromethane, CCl → isobutane, CC(C)C + C#CCCC(=O)Cl
Broken: C-C in C#CCCC(=O)C(C)C 344.0, C-Cl in chloromethane, CCl 349.7
Formed: C-C in isobutane, CC(C)C 369.2, C-Cl in C#CCCC(=O)Cl 352.9
ΔH = 693.7 - 722.1 = -28.4 kJ/mol